Computed positions (Å), a relaxed molecule. Atoms in the order of the SMILES, hydrogens last

O=C(O)C/C=C\OCc1ccc(C(F)(F)F)cc1:

O1: at (-0.039, -0.172, -3.123)
C2: at (0.388, 0.949, -3.209)
O3: at (-0.322, 1.956, -3.757)
C4: at (1.726, 1.422, -2.702)
C5: at (1.538, 2.193, -1.426)
C6: at (1.840, 1.701, -0.227)
O7: at (2.424, 0.480, -0.074)
C8: at (2.148, -0.135, 1.175)
C9: at (0.709, -0.568, 1.301)
C10: at (-0.007, -0.969, 0.173)
C11: at (-1.324, -1.385, 0.296)
C12: at (-1.929, -1.409, 1.549)
C13: at (-3.365, -1.827, 1.654)
F14: at (-3.615, -2.927, 0.933)
F15: at (-4.191, -0.874, 1.195)
F16: at (-3.729, -2.084, 2.913)
C17: at (-1.226, -1.012, 2.678)
C18: at (0.092, -0.588, 2.547)
H19: at (-1.175, 1.580, -4.010)
H20: at (2.184, 2.053, -3.463)
H21: at (2.346, 0.547, -2.532)
H22: at (1.118, 3.186, -1.477)
H23: at (1.670, 2.259, 0.687)
H24: at (2.812, -0.996, 1.222)
H25: at (2.409, 0.543, 1.993)
H26: at (0.455, -0.943, -0.804)
H27: at (-1.877, -1.689, -0.582)
H28: at (-1.701, -1.027, 3.647)
H29: at (0.639, -0.265, 3.424)

Bonds of each atom but hydrogen, with their lengths:
O1: C2 1.203
C2: O1 1.203, O3 1.349, C4 1.507
O3: C2 1.349, H19 0.966
C4: C2 1.507, C5 1.503, H20 1.090, H21 1.086
C5: C4 1.503, C6 1.331, H22 1.079
C6: C5 1.331, O7 1.362, H23 1.084
O7: C6 1.362, C8 1.419
C8: O7 1.419, C9 1.508, H24 1.088, H25 1.094
C9: C8 1.508, C10 1.395, C18 1.391
C10: C9 1.395, C11 1.387, H26 1.081
C11: C10 1.387, C12 1.392, H27 1.081
C12: C11 1.392, C13 1.499, C17 1.388
C13: C12 1.499, F14 1.339, F15 1.342, F16 1.336
F14: C13 1.339
F15: C13 1.342
F16: C13 1.336
C17: C12 1.388, C18 1.391, H28 1.079
C18: C9 1.391, C17 1.391, H29 1.083

Double bonds: O1=C2, C5=C6
Aromatic bonds: C9:C10, C9:C18, C10:C11, C11:C12, C12:C17, C17:C18

Angles: O1–C2–O3 123°, O1–C2–C4 126°, O3–C2–C4 112°, C2–C4–C5 110°, C4–C5–C6 123°, C5–C6–O7 122°, C6–O7–C8 114°, O7–C8–C9 113°, C8–C9–C10 120°, C8–C9–C18 120°, C10–C9–C18 120°, C9–C10–C11 120°, C10–C11–C12 120°, C11–C12–C13 119°, C11–C12–C17 120°, C13–C12–C17 121°, C12–C13–F14 112°, C12–C13–F15 112°, C12–C13–F16 112°, F14–C13–F15 107°, F14–C13–F16 107°, F15–C13–F16 107°, C12–C17–C18 119°, C9–C18–C17 121°